Calculated vibrations (isolated molecules, harmonic):

COc1cccc(OCF)c1, C8H9FO2

Harmonic vibrations (cm^-1): 48, 97, 123, 190, 202, 226, 286, 314, 380, 460, 467, 534, 559, 624, 639, 699, 732, 783, 855, 880, 940, 984, 1012, 1038, 1082, 1105, 1134, 1181, 1183, 1184, 1206, 1243, 1300, 1305, 1332, 1371, 1454, 1472, 1499, 1507, 1518, 1529, 1537, 1644, 1662, 3024, 3066, 3092, 3158, 3160, 3193, 3215, 3230, 3230
Zero-point energy: 418.0 kJ/mol
Entropy at 298.15 K (vibrations below 60 cm^-1 counted as 60): 410.8 J/(mol K)
Rotational constants (GHz): 2.413, 0.618, 0.505

COc1cccc(OCS)c1, C8H10O2S

Harmonic vibrations (cm^-1): 36, 83, 112, 188, 199, 220, 240, 285, 320, 360, 451, 466, 488, 542, 591, 633, 699, 708, 737, 773, 804, 854, 869, 933, 980, 1010, 1064, 1081, 1088, 1111, 1179, 1183, 1196, 1232, 1285, 1300, 1314, 1355, 1383, 1470, 1495, 1496, 1507, 1518, 1532, 1641, 1659, 2714, 3024, 3079, 3093, 3151, 3160, 3190, 3214, 3219, 3230
Zero-point energy: 435.1 kJ/mol
Entropy at 298.15 K (vibrations below 60 cm^-1 counted as 60): 427.5 J/(mol K)
Rotational constants (GHz): 2.003, 0.490, 0.429

COc1cccc(OCSC)c1, C9H12O2S

Harmonic vibrations (cm^-1): 30, 55, 80, 103, 150, 171, 188, 219, 246, 287, 334, 367, 454, 465, 497, 544, 600, 626, 696, 711, 730, 761, 772, 851, 866, 913, 934, 979, 980, 1011, 1034, 1076, 1083, 1109, 1179, 1183, 1192, 1229, 1286, 1298, 1317, 1344, 1362, 1380, 1470, 1475, 1485, 1493, 1496, 1506, 1518, 1532, 1642, 1659, 3022, 3049, 3059, 3090, 3128, 3141, 3155, 3157, 3191, 3215, 3227, 3232
Zero-point energy: 512.2 kJ/mol
Entropy at 298.15 K (vibrations below 60 cm^-1 counted as 60): 463.5 J/(mol K)
Rotational constants (GHz): 1.699, 0.402, 0.353

CS(=O)(=O)COc1cccc(C=O)c1, C9H10O4S

Harmonic vibrations (cm^-1): 22, 42, 76, 117, 147, 160, 180, 212, 225, 261, 294, 336, 349, 440, 449, 454, 490, 543, 545, 582, 652, 693, 699, 750, 791, 796, 908, 917, 946, 952, 973, 993, 1005, 1016, 1020, 1097, 1118, 1170, 1182, 1199, 1251, 1284, 1319, 1339, 1351, 1357, 1387, 1417, 1457, 1465, 1471, 1491, 1521, 1636, 1655, 1756, 2937, 3060, 3064, 3134, 3171, 3180, 3183, 3204, 3209, 3229
Zero-point energy: 474.5 kJ/mol
Entropy at 298.15 K (vibrations below 60 cm^-1 counted as 60): 482.1 J/(mol K)
Rotational constants (GHz): 1.580, 0.290, 0.263

CS(=O)(=O)COc1cccc(N)c1, C8H11NO3S

Harmonic vibrations (cm^-1): 34, 39, 74, 156, 171, 194, 225, 247, 266, 300, 316, 346, 404, 450, 457, 495, 533, 542, 549, 599, 650, 694, 699, 743, 781, 794, 862, 872, 936, 967, 972, 978, 1011, 1015, 1089, 1101, 1138, 1171, 1179, 1211, 1282, 1314, 1339, 1348, 1356, 1357, 1383, 1456, 1465, 1467, 1506, 1538, 1648, 1656, 1672, 3055, 3064, 3129, 3172, 3181, 3182, 3198, 3208, 3218, 3568, 3671
Zero-point energy: 494.6 kJ/mol
Entropy at 298.15 K (vibrations below 60 cm^-1 counted as 60): 466.2 J/(mol K)
Rotational constants (GHz): 1.490, 0.403, 0.345

CS(=O)(=O)COc1cccc(O)c1, C8H10O4S

Harmonic vibrations (cm^-1): 34, 40, 78, 154, 171, 194, 233, 250, 268, 314, 346, 362, 420, 451, 461, 497, 532, 542, 549, 630, 694, 700, 742, 787, 794, 861, 886, 936, 968, 973, 984, 1012, 1017, 1089, 1106, 1165, 1174, 1207, 1207, 1280, 1312, 1340, 1352, 1356, 1358, 1384, 1455, 1465, 1465, 1498, 1544, 1653, 1665, 3054, 3065, 3128, 3172, 3181, 3195, 3197, 3216, 3221, 3836
Zero-point energy: 461.9 kJ/mol
Entropy at 298.15 K (vibrations below 60 cm^-1 counted as 60): 462.2 J/(mol K)
Rotational constants (GHz): 1.502, 0.400, 0.342